# Deprotonation enthalpies (calculated, isolated molecules, 298.15 K, ±0.4 kcal/mol)

## CS(=O)C(C)(O)O

ion formed	atom	deprotonation enthalpy (kcal/mol)
[CH2-]S(=O)C(C)(O)O	C	364.0

## CC(N=O)B(O)O

ion formed	atom	deprotonation enthalpy (kcal/mol)
CC(N=O)B([O-])O	O	347.0

## COC(O)CN(C)C

ion formed	atom	deprotonation enthalpy (kcal/mol)
COC([O-])CN(C)C	O	364.7

## C#Cc1cccc(NCCc2ccccc2)c1

ion formed	atom	deprotonation enthalpy (kcal/mol)
C#Cc1cccc([N-]CCc2ccccc2)c1	N	357.9
[C-]#Cc1cccc(NCCc2ccccc2)c1	C	371.0